Vibrations (calculated, isolated molecules, harmonic)

COC(CP(C)C)(OC)N(C)C, C8H20NO2P

Harmonic vibrations (cm^-1): 42, 54, 73, 87, 122, 137, 171, 185, 194, 203, 218, 219, 226, 233, 261, 277, 292, 310, 353, 394, 410, 442, 510, 564, 630, 687, 718, 731, 780, 793, 833, 887, 917, 961, 968, 1019, 1070, 1075, 1082, 1123, 1133, 1178, 1184, 1190, 1196, 1209, 1229, 1242, 1271, 1287, 1312, 1327, 1334, 1438, 1450, 1463, 1466, 1469, 1472, 1476, 1482, 1484, 1490, 1496, 1504, 1507, 1511, 1514, 1526, 1532, 2952, 2956, 3018, 3021, 3028, 3034, 3047, 3080, 3084, 3090, 3100, 3104, 3106, 3121, 3121, 3141, 3144, 3146, 3150, 3162
Zero-point energy: 7.639 eV
Entropy at 298.15 K (vibrations below 60 cm^-1 counted as 60): 530.4 J/(mol K)
Rotational constants (GHz): 1.050, 0.582, 0.559

CP(C)c1ccccc1[P@@](C)[C@@H](F)C(F)(F)F, C11H14F4P2

Harmonic vibrations (cm^-1): 27, 36, 45, 65, 86, 101, 126, 151, 188, 191, 207, 220, 225, 239, 243, 262, 278, 284, 297, 365, 379, 402, 430, 450, 475, 522, 529, 580, 662, 691, 699, 707, 729, 735, 746, 762, 769, 829, 887, 890, 895, 905, 913, 919, 968, 969, 1004, 1060, 1066, 1079, 1137, 1157, 1159, 1183, 1206, 1278, 1282, 1297, 1305, 1317, 1330, 1332, 1395, 1464, 1465, 1467, 1473, 1476, 1479, 1483, 1492, 1605, 1623, 3029, 3033, 3048, 3094, 3117, 3118, 3132, 3133, 3135, 3151, 3172, 3187, 3201, 3213
Zero-point energy: 6.290 eV
Entropy at 298.15 K (vibrations below 60 cm^-1 counted as 60): 579.6 J/(mol K)
Rotational constants (GHz): 0.511, 0.322, 0.282

CP(C)c1ccccc1[P@@](C)[C@H](F)C(F)(F)F, C11H14F4P2

Harmonic vibrations (cm^-1): 28, 34, 54, 62, 82, 97, 128, 150, 185, 189, 209, 221, 233, 239, 257, 269, 280, 284, 301, 363, 378, 399, 438, 455, 473, 523, 535, 580, 662, 691, 700, 708, 729, 736, 742, 760, 773, 830, 881, 889, 892, 903, 912, 922, 967, 968, 1004, 1061, 1066, 1081, 1137, 1154, 1157, 1184, 1225, 1282, 1286, 1294, 1302, 1312, 1327, 1330, 1388, 1464, 1466, 1467, 1471, 1475, 1481, 1486, 1492, 1606, 1623, 3028, 3032, 3048, 3092, 3115, 3119, 3129, 3139, 3139, 3150, 3183, 3196, 3206, 3214
Zero-point energy: 6.293 eV
Entropy at 298.15 K (vibrations below 60 cm^-1 counted as 60): 580.8 J/(mol K)
Rotational constants (GHz): 0.553, 0.277, 0.225

CS[C@@]1(F)[C@H](N)C[C@@H]1C(=O)O, C6H10FNO2S

Harmonic vibrations (cm^-1): 40, 54, 80, 122, 147, 166, 209, 237, 251, 291, 306, 366, 418, 459, 511, 566, 627, 638, 695, 736, 795, 843, 862, 898, 961, 983, 989, 1017, 1025, 1077, 1107, 1138, 1174, 1184, 1206, 1256, 1290, 1299, 1311, 1360, 1408, 1436, 1476, 1494, 1498, 1670, 1821, 3062, 3081, 3088, 3112, 3156, 3156, 3166, 3510, 3597, 3766
Zero-point energy: 4.475 eV
Entropy at 298.15 K (vibrations below 60 cm^-1 counted as 60): 453.9 J/(mol K)
Rotational constants (GHz): 1.122, 0.970, 0.619

CS[C@]1(F)[C@@H](C(=O)O)C[C@@H]1N, C6H10FNO2S

Harmonic vibrations (cm^-1): 59, 71, 87, 131, 142, 148, 211, 228, 287, 292, 313, 361, 418, 473, 528, 561, 618, 635, 706, 738, 790, 816, 840, 912, 965, 977, 981, 992, 1063, 1070, 1110, 1114, 1175, 1194, 1236, 1258, 1278, 1296, 1304, 1361, 1413, 1433, 1476, 1478, 1491, 1662, 1815, 3056, 3086, 3094, 3134, 3148, 3161, 3163, 3511, 3604, 3767
Zero-point energy: 4.478 eV
Entropy at 298.15 K (vibrations below 60 cm^-1 counted as 60): 451.4 J/(mol K)
Rotational constants (GHz): 1.276, 0.872, 0.631